Calculated bond strengths (isolated molecules, 298.15 K, some bonds left out, ±0.5 kcal/mol)

NCC(CCl)CC1CCC1:

{"bond": "C-C", "radicals_formed": "[CH2]N + ClC[CH]CC1CCC1", "bond_dissociation_enthalpy_kcal_per_mol": 79.9}
{"bond": "C-Cl", "radicals_formed": "[CH2]C(CN)CC1CCC1 + [Cl]", "bond_dissociation_enthalpy_kcal_per_mol": 85.7}
{"bond": "C-N", "radicals_formed": "[NH2] + [CH2]C(CCl)CC1CCC1", "bond_dissociation_enthalpy_kcal_per_mol": 85.9}
{"bond": "C-C", "radicals_formed": "NC[CH]CCl + [CH2]C1CCC1", "bond_dissociation_enthalpy_kcal_per_mol": 86.0}
{"bond": "C-C", "radicals_formed": "NC[CH]CC1CCC1 + [CH2]Cl", "bond_dissociation_enthalpy_kcal_per_mol": 88.0}
{"bond": "C-C", "radicals_formed": "[CH2]C(CN)CCl + [CH]1CCC1", "bond_dissociation_enthalpy_kcal_per_mol": 90.0}
{"bond": "C-H", "radicals_formed": "N[CH]C(CCl)CC1CCC1 + [H]", "bond_dissociation_enthalpy_kcal_per_mol": 92.7}
{"bond": "C-H", "radicals_formed": "NC[C](CCl)CC1CCC1 + [H]", "bond_dissociation_enthalpy_kcal_per_mol": 95.7}
{"bond": "C-H", "radicals_formed": "NCC([CH]Cl)CC1CCC1 + [H]", "bond_dissociation_enthalpy_kcal_per_mol": 97.3}
{"bond": "C-H", "radicals_formed": "NCC([CH]C1CCC1)CCl + [H]", "bond_dissociation_enthalpy_kcal_per_mol": 97.6}
{"bond": "C-H", "radicals_formed": "NCC(CCl)C[C]1CCC1 + [H]", "bond_dissociation_enthalpy_kcal_per_mol": 97.9}
{"bond": "N-H", "radicals_formed": "[NH]CC(CCl)CC1CCC1 + [H]", "bond_dissociation_enthalpy_kcal_per_mol": 99.1}
{"bond": "C-H", "radicals_formed": "NCC(CCl)CC1C[CH]C1 + [H]", "bond_dissociation_enthalpy_kcal_per_mol": 99.1}
{"bond": "C-H", "radicals_formed": "NCC(CCl)CC1[CH]CC1 + [H]", "bond_dissociation_enthalpy_kcal_per_mol": 99.5}

C=CCCC(N)(O)C=O:

{"bond": "C-C", "radicals_formed": "[CH2]CC=C + N[C](O)C=O", "bond_dissociation_enthalpy_kcal_per_mol": 65.0}
{"bond": "C-N", "radicals_formed": "C=CCC[C](O)C=O + [NH2]", "bond_dissociation_enthalpy_kcal_per_mol": 69.8}
{"bond": "C-C", "radicals_formed": "[CH2]C=C + [CH2]C(N)(O)C=O", "bond_dissociation_enthalpy_kcal_per_mol": 75.2}
{"bond": "C-O", "radicals_formed": "C=CCC[C](N)C=O + [OH]", "bond_dissociation_enthalpy_kcal_per_mol": 76.7}
{"bond": "C-C", "radicals_formed": "C=CCC[C](N)O + [CH]=O", "bond_dissociation_enthalpy_kcal_per_mol": 79.4}
{"bond": "C-H", "radicals_formed": "C=C[CH]CC(N)(O)C=O + [H]", "bond_dissociation_enthalpy_kcal_per_mol": 84.9}
{"bond": "C-H", "radicals_formed": "C=CCCC(N)(O)[C]=O + [H]", "bond_dissociation_enthalpy_kcal_per_mol": 92.3}
{"bond": "C-H", "radicals_formed": "C=CC[CH]C(N)(O)C=O + [H]", "bond_dissociation_enthalpy_kcal_per_mol": 99.1}
{"bond": "C-C", "radicals_formed": "[CH]=C + [CH2]CC(N)(O)C=O", "bond_dissociation_enthalpy_kcal_per_mol": 99.8}
{"bond": "N-H", "radicals_formed": "C=CCCC([NH])(O)C=O + [H]", "bond_dissociation_enthalpy_kcal_per_mol": 102.3}
{"bond": "O-H", "radicals_formed": "C=CCCC(N)([O])C=O + [H]", "bond_dissociation_enthalpy_kcal_per_mol": 106.3}
{"bond": "C-H", "radicals_formed": "C=[C]CCC(N)(O)C=O + [H]", "bond_dissociation_enthalpy_kcal_per_mol": 107.6}
{"bond": "C-H", "radicals_formed": "[CH]=CCCC(N)(O)C=O + [H]", "bond_dissociation_enthalpy_kcal_per_mol": 111.5}

O=C(Br)CC1CC1:

{"bond": "C-Br", "radicals_formed": "O=[C]CC1CC1 + [Br]", "bond_dissociation_enthalpy_kcal_per_mol": 70.0}
{"bond": "C-H", "radicals_formed": "O=C(Br)[CH]C1CC1 + [H]", "bond_dissociation_enthalpy_kcal_per_mol": 88.8}
{"bond": "C-C", "radicals_formed": "[CH2]C(=O)Br + [CH]1CC1", "bond_dissociation_enthalpy_kcal_per_mol": 94.7}
{"bond": "C-H", "radicals_formed": "O=C(Br)C[C]1CC1 + [H]", "bond_dissociation_enthalpy_kcal_per_mol": 107.7}
{"bond": "C-H", "radicals_formed": "O=C(Br)CC1[CH]C1 + [H]", "bond_dissociation_enthalpy_kcal_per_mol": 109.0}

CCCCCCCBr:

{"bond": "C-Br", "radicals_formed": "[CH2]CCCCCC + [Br]", "bond_dissociation_enthalpy_kcal_per_mol": 71.6}
{"bond": "C-C", "radicals_formed": "[CH2]CCCC + [CH2]CBr", "bond_dissociation_enthalpy_kcal_per_mol": 87.2}
{"bond": "C-C", "radicals_formed": "[CH2]C + [CH2]CCCCBr", "bond_dissociation_enthalpy_kcal_per_mol": 88.5}
{"bond": "C-C", "radicals_formed": "[CH2]CC + [CH2]CCCBr", "bond_dissociation_enthalpy_kcal_per_mol": 88.7}
{"bond": "C-C", "radicals_formed": "[CH2]CCC + [CH2]CCBr", "bond_dissociation_enthalpy_kcal_per_mol": 89.2}
{"bond": "C-C", "radicals_formed": "[CH3] + [CH2]CCCCCBr", "bond_dissociation_enthalpy_kcal_per_mol": 89.4}
{"bond": "C-C", "radicals_formed": "[CH2]CCCCC + [CH2]Br", "bond_dissociation_enthalpy_kcal_per_mol": 89.9}
{"bond": "C-H", "radicals_formed": "CCCCC[CH]CBr + [H]", "bond_dissociation_enthalpy_kcal_per_mol": 96.5}
{"bond": "C-H", "radicals_formed": "CCCCCC[CH]Br + [H]", "bond_dissociation_enthalpy_kcal_per_mol": 98.7}
{"bond": "C-H", "radicals_formed": "C[CH]CCCCCBr + [H]", "bond_dissociation_enthalpy_kcal_per_mol": 98.7}
{"bond": "C-H", "radicals_formed": "CCC[CH]CCCBr + [H]", "bond_dissociation_enthalpy_kcal_per_mol": 99.0}
{"bond": "C-H", "radicals_formed": "CC[CH]CCCCBr + [H]", "bond_dissociation_enthalpy_kcal_per_mol": 99.0}
{"bond": "C-H", "radicals_formed": "CCCC[CH]CCBr + [H]", "bond_dissociation_enthalpy_kcal_per_mol": 99.4}
{"bond": "C-H", "radicals_formed": "[CH2]CCCCCCBr + [H]", "bond_dissociation_enthalpy_kcal_per_mol": 101.4}

c1ccc(-c2ccc3ccccc3c2)cc1:

{"bond": "C-H", "radicals_formed": "[c]1ccccc1-c1ccc2ccccc2c1 + [H]", "bond_dissociation_enthalpy_kcal_per_mol": 112.4}
{"bond": "C-H", "radicals_formed": "[c]1cc2ccccc2cc1-c1ccccc1 + [H]", "bond_dissociation_enthalpy_kcal_per_mol": 112.5}
{"bond": "C-H", "radicals_formed": "[c]1cccc(-c2ccc3ccccc3c2)c1 + [H]", "bond_dissociation_enthalpy_kcal_per_mol": 112.6}
{"bond": "C-H", "radicals_formed": "[c]1ccc2ccc(-c3ccccc3)cc2c1 + [H]", "bond_dissociation_enthalpy_kcal_per_mol": 112.7}
{"bond": "C-H", "radicals_formed": "[c]1ccc2cc(-c3ccccc3)ccc2c1 + [H]", "bond_dissociation_enthalpy_kcal_per_mol": 112.8}
{"bond": "C-H", "radicals_formed": "[c]1ccc(-c2ccc3ccccc3c2)cc1 + [H]", "bond_dissociation_enthalpy_kcal_per_mol": 113.0}
{"bond": "C-H", "radicals_formed": "[c]1cc(-c2ccccc2)cc2ccccc12 + [H]", "bond_dissociation_enthalpy_kcal_per_mol": 113.0}
{"bond": "C-H", "radicals_formed": "[c]1c(-c2ccccc2)ccc2ccccc12 + [H]", "bond_dissociation_enthalpy_kcal_per_mol": 113.0}
{"bond": "C-H", "radicals_formed": "[c]1cccc2cc(-c3ccccc3)ccc12 + [H]", "bond_dissociation_enthalpy_kcal_per_mol": 113.0}
{"bond": "C-H", "radicals_formed": "[c]1cccc2ccc(-c3ccccc3)cc12 + [H]", "bond_dissociation_enthalpy_kcal_per_mol": 113.1}
{"bond": "C-C", "radicals_formed": "[c]1ccccc1 + [c]1ccc2ccccc2c1", "bond_dissociation_enthalpy_kcal_per_mol": 118.3}

C=CC(CC#N)SC=CC#N:

{"bond": "C-S", "radicals_formed": "C=C[CH]CC#N + N#CC=C[S]", "bond_dissociation_enthalpy_kcal_per_mol": 55.1}
{"bond": "C-C", "radicals_formed": "C=C[CH]SC=CC#N + [CH2]C#N", "bond_dissociation_enthalpy_kcal_per_mol": 64.4}
{"bond": "C-H", "radicals_formed": "C=C[C](CC#N)SC=CC#N + [H]", "bond_dissociation_enthalpy_kcal_per_mol": 83.4}
{"bond": "C-S", "radicals_formed": "C=CC([S])CC#N + [CH]=CC#N", "bond_dissociation_enthalpy_kcal_per_mol": 90.0}
{"bond": "C-H", "radicals_formed": "C=CC([CH]C#N)SC=CC#N + [H]", "bond_dissociation_enthalpy_kcal_per_mol": 93.3}
{"bond": "C-C", "radicals_formed": "[CH]=C + N#CC=CS[CH]CC#N", "bond_dissociation_enthalpy_kcal_per_mol": 96.2}
{"bond": "C-H", "radicals_formed": "C=CC(CC#N)S[C]=CC#N + [H]", "bond_dissociation_enthalpy_kcal_per_mol": 105.2}
{"bond": "C-H", "radicals_formed": "C=CC(CC#N)SC=[C]C#N + [H]", "bond_dissociation_enthalpy_kcal_per_mol": 107.3}
{"bond": "C-H", "radicals_formed": "C=[C]C(CC#N)SC=CC#N + [H]", "bond_dissociation_enthalpy_kcal_per_mol": 109.9}
{"bond": "C-H", "radicals_formed": "[CH]=CC(CC#N)SC=CC#N + [H]", "bond_dissociation_enthalpy_kcal_per_mol": 111.4}
{"bond": "C-C", "radicals_formed": "[CH2]C(C=C)SC=CC#N + [C]#N", "bond_dissociation_enthalpy_kcal_per_mol": 118.6}
{"bond": "C-C", "radicals_formed": "[CH]=CSC(C=C)CC#N + [C]#N", "bond_dissociation_enthalpy_kcal_per_mol": 132.2}

CC(=NO)c1ccncc1:

{"bond": "N-O", "radicals_formed": "CC(=[N])c1ccncc1 + [OH]", "bond_dissociation_enthalpy_kcal_per_mol": 63.0}
{"bond": "O-H", "radicals_formed": "CC(=N[O])c1ccncc1 + [H]", "bond_dissociation_enthalpy_kcal_per_mol": 83.6}
{"bond": "C-H", "radicals_formed": "[CH2]C(=NO)c1ccncc1 + [H]", "bond_dissociation_enthalpy_kcal_per_mol": 89.6}
{"bond": "C-C", "radicals_formed": "[CH3] + ON=[C]c1ccncc1", "bond_dissociation_enthalpy_kcal_per_mol": 96.1}
{"bond": "C-H", "radicals_formed": "CC(=NO)c1c[c]ncc1 + [H]", "bond_dissociation_enthalpy_kcal_per_mol": 107.3}
{"bond": "C-C", "radicals_formed": "C[C]=NO + [c]1ccncc1", "bond_dissociation_enthalpy_kcal_per_mol": 109.0}
{"bond": "C-H", "radicals_formed": "CC(=NO)c1[c]cncc1 + [H]", "bond_dissociation_enthalpy_kcal_per_mol": 112.2}

C#CC=C=CCc1ccc(C#N)cc1:

{"bond": "C-C", "radicals_formed": "[CH]=C=CC#C + [CH2]c1ccc(C#N)cc1", "bond_dissociation_enthalpy_kcal_per_mol": 62.3}
{"bond": "C-H", "radicals_formed": "C#CC=C=C[CH]c1ccc(C#N)cc1 + [H]", "bond_dissociation_enthalpy_kcal_per_mol": 80.9}
{"bond": "C-H", "radicals_formed": "C#C[C]=C=CCc1ccc(C#N)cc1 + [H]", "bond_dissociation_enthalpy_kcal_per_mol": 83.5}
{"bond": "C-H", "radicals_formed": "C#CC=C=[C]Cc1ccc(C#N)cc1 + [H]", "bond_dissociation_enthalpy_kcal_per_mol": 84.0}
{"bond": "C-C", "radicals_formed": "C#CC=C=C[CH2] + N#Cc1cc[c]cc1", "bond_dissociation_enthalpy_kcal_per_mol": 91.7}
{"bond": "C-H", "radicals_formed": "C#CC=C=CCc1[c]cc(C#N)cc1 + [H]", "bond_dissociation_enthalpy_kcal_per_mol": 113.7}
{"bond": "C-H", "radicals_formed": "C#CC=C=CCc1c[c]c(C#N)cc1 + [H]", "bond_dissociation_enthalpy_kcal_per_mol": 114.5}
{"bond": "C-C", "radicals_formed": "[C]#C + [CH]=C=CCc1ccc(C#N)cc1", "bond_dissociation_enthalpy_kcal_per_mol": 115.6}
{"bond": "C-H", "radicals_formed": "[C]#CC=C=CCc1ccc(C#N)cc1 + [H]", "bond_dissociation_enthalpy_kcal_per_mol": 130.3}
{"bond": "C-C", "radicals_formed": "C#CC=C=CCc1cc[c]cc1 + [C]#N", "bond_dissociation_enthalpy_kcal_per_mol": 134.3}